Bond dissociation enthalpies, computed (isolated molecules, 298.15 K, from a machine-learned potential, ±2 kJ/mol)

CCCC(C)F:

bond: radicals formed; bond dissociation enthalpy (kJ/mol)
- C-C: [CH3] + [CH2]CC(C)F; 374.8
- C-C: [CH2]C + [CH2]C(C)F; 376.8
- C-C: [CH2]CC + C[CH]F; 381.5
- C-C: CCC[CH]F + [CH3]; 386.6
- C-H: CCC[C](C)F + [H]; 411.2
- C-H: C[CH]CC(C)F + [H]; 413.9
- C-H: CC[CH]C(C)F + [H]; 418.5
- C-H: [CH2]CCC(C)F + [H]; 424.5
- C-H: [CH2]C(F)CCC + [H]; 431.3
- C-F: C[CH]CCC + [F]; 482.7

COc1cc(F)ccn1:

- C-O: [CH3] + [O]c1cc(F)ccn1; 314.7
- C-H: [CH2]Oc1cc(F)ccn1 + [H]; 413.1
- C-O: C[O] + Fc1c[c]ncc1; 439.3
- C-H: COc1cc(F)c[c]n1 + [H]; 453.4
- C-H: COc1cc(F)[c]cn1 + [H]; 489.7
- C-H: COc1[c]c(F)ccn1 + [H]; 490.9
- C-F: COc1c[c]ccn1 + [F]; 529.7

Nc1ccncc1CO:

- C-O: [CH2]c1cnccc1N + [OH]; 351.6
- C-H: Nc1ccncc1[CH]O + [H]; 362.3
- N-H: [NH]c1ccncc1CO + [H]; 409.9
- C-C: Nc1[c]cncc1 + [CH2]O; 431.2
- O-H: Nc1ccncc1C[O] + [H]; 445.9
- C-H: Nc1ccn[c]c1CO + [H]; 447.4
- C-H: Nc1c[c]ncc1CO + [H]; 449.0
- C-N: [NH2] + OCc1[c]ccnc1; 457.9
- C-H: Nc1[c]cncc1CO + [H]; 475.6

CC1CCCC(C)O1:

- C-C: [CH3] + CC1CCC[CH]O1; 371.1
- C-H: C[C]1CCCC(C)O1 + [H]; 397.3
- C-H: CC1C[CH]CC(C)O1 + [H]; 413.9
- C-H: CC1[CH]CCC(C)O1 + [H]; 420.9
- C-H: [CH2]C1CCCC(C)O1 + [H]; 430.0